Calculated conformers (isolated molecules, atoms numbered as in the SMILES, hydrogens last, machine-learned potential, ±0.1 kcal/mol):

C=C(CO/C=C\NC(C)=O)c1ccc(C#N)cc1

| conformer | shape | relative energy (kcal/mol) |
| --- | --- | --- |
| 1 | C1-C2-C3-O4 134°; C2-C3-O4-C5 -63°; C3-O4-C5-C6 132°; C5-C6-N7-C8 -175°; C6-N7-C8-C9 178° | 0.00 |
| 2 | C1-C2-C3-O4 -6°; C2-C3-O4-C5 -77°; C3-O4-C5-C6 166°; C5-C6-N7-C8 -179°; C6-N7-C8-C9 -180° | 2.90 |
| 3 | C1-C2-C3-O4 -103°; C2-C3-O4-C5 -173°; C3-O4-C5-C6 -163°; C5-C6-N7-C8 180°; C6-N7-C8-C9 -178° | 2.95 |
| 4 | C1-C2-C3-O4 -9°; C2-C3-O4-C5 -75°; C3-O4-C5-C6 176°; C5-C6-N7-C8 -180°; C6-N7-C8-C9 -176° | 2.99 |
| 5 | C1-C2-C3-O4 -136°; C2-C3-O4-C5 59°; C3-O4-C5-C6 -132°; C5-C6-N7-C8 168°; C6-N7-C8-C9 7° | 3.02 |

C=C(CO/C=C/NC(C)=O)c1ccc(OC)cc1

| conformer | shape | relative energy (kcal/mol) |
| --- | --- | --- |
| 1 | C1-C2-C3-O4 141°; C2-C3-O4-C5 -69°; C3-O4-C5-C6 -2°; C5-C6-N7-C8 -174°; C6-N7-C8-C9 179° | 0.00 |
| 2 | C1-C2-C3-O4 125°; C2-C3-O4-C5 175°; C3-O4-C5-C6 1°; C5-C6-N7-C8 177°; C6-N7-C8-C9 -178° | 0.03 |
| 3 | C1-C2-C3-O4 102°; C2-C3-O4-C5 178°; C3-O4-C5-C6 -1°; C5-C6-N7-C8 179°; C6-N7-C8-C9 -178° | 0.24 |
| 4 | C1-C2-C3-O4 14°; C2-C3-O4-C5 81°; C3-O4-C5-C6 -7°; C5-C6-N7-C8 -175°; C6-N7-C8-C9 180° | 0.64 |

C=C(CO/C=C\NC(C)=O)c1ccc(OC)cc1

| conformer | shape | relative energy (kcal/mol) |
| --- | --- | --- |
| 1 | C1-C2-C3-O4 -133°; C2-C3-O4-C5 62°; C3-O4-C5-C6 -131°; C5-C6-N7-C8 174°; C6-N7-C8-C9 -179° | 0.00 |
| 2 | C1-C2-C3-O4 -133°; C2-C3-O4-C5 66°; C3-O4-C5-C6 -129°; C5-C6-N7-C8 173°; C6-N7-C8-C9 8° | 2.37 |
| 3 | C1-C2-C3-O4 116°; C2-C3-O4-C5 88°; C3-O4-C5-C6 -133°; C5-C6-N7-C8 160°; C6-N7-C8-C9 -175° | 3.31 |
| 4 | C1-C2-C3-O4 6°; C2-C3-O4-C5 77°; C3-O4-C5-C6 -175°; C5-C6-N7-C8 180°; C6-N7-C8-C9 177° | 3.64 |
| 5 | C1-C2-C3-O4 -7°; C2-C3-O4-C5 -77°; C3-O4-C5-C6 -174°; C5-C6-N7-C8 180°; C6-N7-C8-C9 -178° | 3.67 |

C=C(CO/C=C/O)C(=O)OC

| conformer | shape | relative energy (kcal/mol) |
| --- | --- | --- |
| 1 | C1-C2-C3-O4 0°; C2-C3-O4-C5 180°; C3-O4-C5-C6 0°; C5-C6-O7-H18 0°; C1-C2-C8-O9 -180° | 0.00 |
| 2 | C1-C2-C3-O4 0°; C2-C3-O4-C5 180°; C3-O4-C5-C6 1°; C5-C6-O7-H18 0°; C1-C2-C8-O9 0° | 0.47 |
| 3 | C1-C2-C3-O4 -1°; C2-C3-O4-C5 179°; C3-O4-C5-C6 0°; C5-C6-O7-H18 179°; C1-C2-C8-O9 179° | 0.49 |
| 4 | C1-C2-C3-O4 -5°; C2-C3-O4-C5 -83°; C3-O4-C5-C6 9°; C5-C6-O7-H18 2°; C1-C2-C8-O9 180° | 0.93 |
| 5 | C1-C2-C3-O4 -1°; C2-C3-O4-C5 -179°; C3-O4-C5-C6 -2°; C5-C6-O7-H18 -143°; C1-C2-C8-O9 0° | 0.97 |

C=C(CO/C=C\O)c1ccc(C(F)(F)F)cc1

| conformer | shape | relative energy (kcal/mol) |
| --- | --- | --- |
| 1 | C1-C2-C3-O4 -133°; C2-C3-O4-C5 64°; C3-O4-C5-C6 -130°; C5-C6-O7-H24 4°; C1-C2-C8-C9 35° | 0.00 |
| 2 | C1-C2-C3-O4 133°; C2-C3-O4-C5 -64°; C3-O4-C5-C6 130°; C5-C6-O7-H24 -4°; C1-C2-C8-C9 -36° | 0.01 |
| 3 | C1-C2-C3-O4 129°; C2-C3-O4-C5 167°; C3-O4-C5-C6 -132°; C5-C6-O7-H24 -1°; C1-C2-C8-C9 150° | 0.83 |
| 4 | C1-C2-C3-O4 -131°; C2-C3-O4-C5 65°; C3-O4-C5-C6 147°; C5-C6-O7-H24 0°; C1-C2-C8-C9 29° | 1.05 |
| 5 | C1-C2-C3-O4 -103°; C2-C3-O4-C5 -175°; C3-O4-C5-C6 -146°; C5-C6-O7-H24 0°; C1-C2-C8-C9 -31° | 1.35 |

C=C(CO/C=C/O)c1ccc(Cl)cc1

| conformer | shape | relative energy (kcal/mol) |
| --- | --- | --- |
| 1 | C1-C2-C3-O4 -127°; C2-C3-O4-C5 -176°; C3-O4-C5-C6 -2°; C5-C6-O7-H21 2°; C1-C2-C8-C9 -152° | 0.00 |
| 2 | C1-C2-C3-O4 -102°; C2-C3-O4-C5 -179°; C3-O4-C5-C6 0°; C5-C6-O7-H21 0°; C1-C2-C8-C9 -27° | 0.04 |
| 3 | C1-C2-C3-O4 142°; C2-C3-O4-C5 -69°; C3-O4-C5-C6 -2°; C5-C6-O7-H21 1°; C1-C2-C8-C9 145° | 0.16 |
| 4 | C1-C2-C3-O4 2°; C2-C3-O4-C5 180°; C3-O4-C5-C6 1°; C5-C6-O7-H21 1°; C1-C2-C8-C9 -139° | 0.28 |
| 5 | C1-C2-C3-O4 -102°; C2-C3-O4-C5 -179°; C3-O4-C5-C6 -2°; C5-C6-O7-H21 -146°; C1-C2-C8-C9 155° | 0.54 |